**Electron affinities of radicals (calculated, gas phase, 298.15 K, ±2 kJ/mol)**

radical             anion                electron affinity (kJ/mol)
N#C[C]1CN(S)CCO1    N#C[C-]1CN(S)CCO1    156.4
N#CC1CN([S])CCO1    N#CC1CN([S-])CCO1    185.3
[S]c1ccc(C2CC2)s1   [S-]c1ccc(C2CC2)s1   212.4
C=CN=CC=CC([NH])=O  C=CN=CC=CC([NH-])=O  314.4
CC[C]1CCCCC1=O      CC[C-]1CCCCC1=O      146.2
CCC1CCC[CH]C1=O     CCC1CCC[CH-]C1=O     158.6
O=C([S])CCl         O=C([S-])CCl         312.6
O=C(S)[CH]Cl        O=C(S)[CH-]Cl        225.1
[CH2]S(=O)C(C)=N    [CH2-]S(=O)C(C)=N    205.1
CC([O])=NO          CC([O-])=NO          227.3